Bond dissociation enthalpies, calculated (isolated molecules, 298.15 K, machine-learned potential, ±0.5 kcal/mol)

FCn1cccc1:

| bond | radicals formed | bond dissociation enthalpy (kcal/mol) |
| --- | --- | --- |
| C-F | fluorine atom, [F] + [CH2]n1cccc1 | 107.9 |
| C-N | [CH2]F + C1=C[N]C=C1 | 84.3 |
| C-H | F[CH]n1cccc1 + hydrogen atom, [H] | 98.5 |
| C-H | FCn1[c]ccc1 + hydrogen atom, [H] | 120.2 |
| C-H | FCn1c[c]cc1 + hydrogen atom, [H] | 119.4 |

Fn1cccc1:

| bond | radicals formed | bond dissociation enthalpy (kcal/mol) |
| --- | --- | --- |
| F-N | fluorine atom, [F] + C1=C[N]C=C1 | 54.1 |
| C-H | Fn1[c]ccc1 + hydrogen atom, [H] | 121.9 |
| C-H | Fn1c[c]cc1 + hydrogen atom, [H] | 119.4 |

N#CCn1cccc1:

| bond | radicals formed | bond dissociation enthalpy (kcal/mol) |
| --- | --- | --- |
| C-C | [C]#N + [CH2]n1cccc1 | 108.1 |
| C-N | [CH2]C#N + C1=C[N]C=C1 | 67.9 |
| C-H | N#C[CH]n1cccc1 + hydrogen atom, [H] | 83.4 |
| C-H | N#CCn1[c]ccc1 + hydrogen atom, [H] | 120.3 |
| C-H | N#CCn1c[c]cc1 + hydrogen atom, [H] | 119.6 |

NC(=O)n1cccc1:

| bond | radicals formed | bond dissociation enthalpy (kcal/mol) |
| --- | --- | --- |
| C-N | amino radical, [NH2] + O=[C]n1cccc1 | 99.8 |
| C-N | N[C]=O + C1=C[N]C=C1 | 83.3 |
| N-H | [NH]C(=O)n1cccc1 + hydrogen atom, [H] | 109.9 |
| C-H | NC(=O)n1[c]ccc1 + hydrogen atom, [H] | 118.5 |
| C-H | NC(=O)n1c[c]cc1 + hydrogen atom, [H] | 119.2 |

O=C(O)n1cccc1:

| bond | radicals formed | bond dissociation enthalpy (kcal/mol) |
| --- | --- | --- |
| C-O | O=[C]n1cccc1 + hydroxyl radical, [OH] | 110.6 |
| C-N | O=[C]O + C1=C[N]C=C1 | 88.8 |
| O-H | [O]C(=O)n1cccc1 + hydrogen atom, [H] | 110.9 |
| C-H | O=C(O)n1[c]ccc1 + hydrogen atom, [H] | 121.1 |
| C-H | O=C(O)n1c[c]cc1 + hydrogen atom, [H] | 119.4 |

O=[N+]([O-])n1cccc1:

| bond | radicals formed | bond dissociation enthalpy (kcal/mol) |
| --- | --- | --- |
| C-H | O=[N+]([O-])n1[c]ccc1 + hydrogen atom, [H] | 122.4 |
| C-H | O=[N+]([O-])n1c[c]cc1 + hydrogen atom, [H] | 119.6 |
| N-N | O=[N+][O-] + C1=C[N]C=C1 | 35.1 |